# Geometry and vibrations (computed, gas phase, Å, at the energy minimum)

## C=Cn1nc(S)nc1C(F)(F)F, C5H4F3N3S

Frequencies (harmonic, cm-1): 38, 80, 125, 137, 162, 173, 196, 280, 296, 337, 385, 412, 499, 526, 558, 641, 674, 715, 729, 756, 782, 925, 946, 973, 1007, 1056, 1080, 1183, 1233, 1280, 1321, 1329, 1373, 1421, 1446, 1517, 1566, 1704, 2725, 3183, 3241, 3287
Zero-point energy: 253.0 kJ/mol
Entropy at 298.15 K (vibrations below 60 cm^-1 counted as 60): 438.8 J/(mol K)
Rotational constants (GHz): 1.173, 0.605, 0.429

16
C5H4F3N3S
C 2.774 -0.037 0.275
C 1.605 0.555 0.058
N 0.383 -0.146 0.061
N 0.323 -1.481 0.293
C -0.973 -1.729 0.214
S -1.598 -3.340 0.447
N -1.757 -0.647 -0.054
C -0.867 0.316 -0.141
C -1.192 1.753 -0.428
F -0.793 2.544 0.575
F -0.562 2.176 -1.531
F -2.488 1.919 -0.600
H 3.672 0.559 0.260
H 2.840 -1.096 0.466
H 1.497 1.610 -0.136
H -2.861 -2.954 0.242

## C=Cn1ncnc1P(C)C, C6H10N3P

Frequencies (harmonic, cm-1): 17, 106, 118, 145, 199, 201, 219, 222, 266, 323, 324, 450, 547, 648, 693, 705, 709, 731, 735, 838, 897, 910, 917, 926, 977, 985, 996, 1041, 1087, 1201, 1303, 1316, 1317, 1330, 1353, 1374, 1389, 1462, 1463, 1471, 1474, 1484, 1517, 1702, 3037, 3039, 3130, 3131, 3138, 3140, 3180, 3223, 3268, 3283
Zero-point energy: 416.7 kJ/mol
Entropy at 298.15 K (vibrations below 60 cm^-1 counted as 60): 425.7 J/(mol K)
Rotational constants (GHz): 1.880, 0.855, 0.693

20
C6H10N3P
C 2.858 -1.420 -1.618
C 1.802 -0.687 -1.283
N 1.063 -0.894 -0.102
N 1.391 -1.865 0.780
C 0.470 -1.718 1.713
N -0.425 -0.723 1.494
C -0.029 -0.213 0.335
P -0.809 1.178 -0.559
C -0.888 2.355 0.846
C -2.533 0.550 -0.528
H 3.375 -1.204 -2.539
H 3.204 -2.224 -0.989
H 1.418 0.126 -1.879
H 0.448 -2.354 2.581
H -1.510 3.200 0.553
H -1.304 1.878 1.732
H 0.110 2.727 1.068
H -2.819 0.244 0.477
H -3.195 1.342 -0.877
H -2.626 -0.296 -1.205

## C=Cn1nnc(C#C[C@@]2(F)C[C@@H]3[C@@H](F)[C@@H](C(F)F)C[C@@]3(Cl)C2)n1, C14H13ClF4N4

Frequencies (harmonic, cm-1): 7, 14, 28, 43, 71, 87, 105, 106, 131, 147, 155, 179, 194, 208, 237, 256, 268, 302, 317, 342, 375, 413, 417, 451, 473, 484, 512, 536, 540, 557, 598, 601, 625, 651, 668, 700, 724, 730, 737, 761, 796, 829, 866, 902, 933, 947, 985, 988, 1006, 1016, 1027, 1050, 1052, 1058, 1085, 1089, 1121, 1132, 1135, 1168, 1170, 1179, 1195, 1200, 1216, 1251, 1254, 1267, 1281, 1301, 1316, 1320, 1334, 1343, 1346, 1356, 1375, 1378, 1405, 1421, 1426, 1441, 1455, 1471, 1493, 1495, 1528, 1699, 2322, 3009, 3070, 3073, 3087, 3095, 3113, 3133, 3148, 3150, 3151, 3182, 3246, 3286
Zero-point energy: 693.3 kJ/mol
Entropy at 298.15 K (vibrations below 60 cm^-1 counted as 60): 623.3 J/(mol K)
Rotational constants (GHz): 0.389, 0.099, 0.088

36
C14H13ClF4N4
C 1.008 6.591 2.078
C 0.588 6.568 0.820
N 0.587 5.392 0.042
N 0.147 5.397 -1.213
N 0.274 4.178 -1.652
C 0.800 3.464 -0.621
C 1.092 2.078 -0.690
C 1.340 0.900 -0.772
C 1.570 -0.541 -0.853
F 2.859 -0.743 -1.332
C 1.426 -1.243 0.529
C 0.102 -1.965 0.382
C -0.384 -3.165 1.155
F -0.932 -2.810 2.380
C -1.456 -3.785 0.205
C -2.857 -3.595 0.735
F -3.187 -2.275 0.763
F -3.736 -4.199 -0.111
C -1.270 -3.107 -1.181
C 0.094 -2.452 -1.058
Cl 1.347 -3.753 -1.272
C 0.549 -1.221 -1.815
N 1.006 4.210 0.461
H 1.371 5.699 2.565
H 0.988 7.521 2.622
H 0.214 7.415 0.268
H 2.254 -1.943 0.624
H 1.458 -0.532 1.349
H -0.710 -1.229 0.434
H 0.412 -3.876 1.363
H -1.297 -4.859 0.129
H -3.009 -3.998 1.733
H -2.022 -2.329 -1.323
H -1.341 -3.812 -2.003
H -0.305 -0.560 -1.966
H 1.018 -1.422 -2.774